# Computed electron affinities of radicals (isolated molecules, 298.15 K, ±0.6 kcal/mol)

| radical | anion | electron affinity (kcal/mol) |
| --- | --- | --- |
| C=C[CH]C(=O)OCBr | C=C[CH-]C(=O)OCBr | 51.1 |
| N#C[CH]NC(=O)c1cccc(C(=O)O)c1 | N#C[CH-]NC(=O)c1cccc(C(=O)O)c1 | 42.3 |
| N#CC[N]C(=O)c1cccc(C(=O)O)c1 | N#CC[N-]C(=O)c1cccc(C(=O)O)c1 | 88.2 |
| N#CCNC(=O)c1cccc(C([O])=O)c1 | N#CCNC(=O)c1cccc(C(=O)[O-])c1 | 94.0 |
| [CH2]S(=O)(=O)C1CCCC(C2CC2)N1 | [CH2-]S(=O)(=O)C1CCCC(C2CC2)N1 | 55.7 |
| CS(=O)(=O)[C]1CCCC(C2CC2)N1 | CS(=O)(=O)[C-]1CCCC(C2CC2)N1 | 29.2 |
| CN([CH]C#N)C(=O)CC(N)=O | CN([CH-]C#N)C(=O)CC(N)=O | 48.0 |
| CN(CC#N)C(=O)[CH]C(N)=O | CN(CC#N)C(=O)[CH-]C(N)=O | 67.9 |
| CN(CC#N)C(=O)CC([NH])=O | CN(CC#N)C(=O)CC([NH-])=O | 83.1 |
| C=Cc1ccnc([NH])c1 | C=Cc1ccnc([NH-])c1 | 49.1 |
| CN(C=O)CB([O])O | CN(C=O)CB([O-])O | 70.1 |
| C=CCOC(=O)[C](N)Cc1ccccc1 | C=CCOC(=O)[C-](N)Cc1ccccc1 | 27.9 |
| C=CCOC(=O)C([NH])Cc1ccccc1 | C=CCOC(=O)C([NH-])Cc1ccccc1 | 33.2 |